Calculated heats of reaction (gas phase, 298.15 K, ±2 to 4 kJ/mol)

| reaction | type | ΔH (kJ/mol) |
| --- | --- | --- |
| O=[N+]([O-])c1ccc(C2CC2)nc1Cc1ccccc1 + O (water) -> c1ccc(Cc2cccc(C3CC3)n2)cc1 + O[N+](=O)[O-] (nitric acid) | reverse of the nitration of the aromatic ring with nitric acid | 115.0 |
| ClC1CC1c1cccc(Cc2ccccc2)n1 + Cl (hydrogen chloride) -> c1ccc(Cc2cccc(C3CC3)n2)cc1 + ClCl (chlorine) | reverse of the chlorination of a saturated carbon | 119.4 |
| CC(=O)C(Cl)CC1CC1 + Cl (hydrogen chloride) -> CC(=O)CCC1CC1 + ClCl (chlorine) | reverse of the chlorination of a saturated carbon | 120.2 |
| CCCCCC(C)=O -> CC(=O)CCC1CC1 + [H][H] (hydrogen) | reverse of the opening of the three-membered ring with hydrogen | 150.3 |
| CCCOC + CSC=O -> COCCC(=O)SC + C (methane) | reverse of the exchange of groups with methane | -40.3 |
| CSC(=O)CCOCCl + Cl (hydrogen chloride) -> COCCC(=O)SC + ClCl (chlorine) | reverse of the chlorination of a saturated carbon | 136.2 |
| CC(=O)CCC(=N)OCOc1ccccc1Cl + Cl (hydrogen chloride) -> CC(=O)CCC(=N)OCOc1ccccc1 + ClCl (chlorine) | reverse of the chlorination of the aromatic ring | 113.9 |
| CC(=O)CCC(=N)OCOc1ccc(Cl)cc1 + Cl (hydrogen chloride) -> CC(=O)CCC(=N)OCOc1ccccc1 + ClCl (chlorine) | reverse of the chlorination of the aromatic ring | 124.5 |
| O=C1CC(O)(Cl)C(=O)O1 -> O=C1C=C(O)C(=O)O1 + Cl (hydrogen chloride) | reverse of the addition of hydrogen chloride to the C=C bond | 23.8 |
| O=C1CC(O)(Br)C(=O)O1 -> O=C1C=C(O)C(=O)O1 + Br (hydrogen bromide) | reverse of the addition of hydrogen bromide to the C=C bond | 30.7 |
| COCOC(=O)NC(Cl)S(C)(=O)=O + Cl (hydrogen chloride) -> COCOC(=O)NCS(C)(=O)=O + ClCl (chlorine) | reverse of the chlorination of a saturated carbon | 104.0 |
| COC(Cl)OC(=O)NCS(C)(=O)=O + Cl (hydrogen chloride) -> COCOC(=O)NCS(C)(=O)=O + ClCl (chlorine) | reverse of the chlorination of a saturated carbon | 125.7 |
| COC(=O)c1ccc2c(OC)c[nH]c2c1[N+](=O)[O-] + O (water) -> COC(=O)c1ccc2c(OC)c[nH]c2c1 + O[N+](=O)[O-] (nitric acid) | reverse of the nitration of the aromatic ring with nitric acid | 109.1 |
| COC(=O)c1ccc2c(OC)c[nH]c2c1Cl + Cl (hydrogen chloride) -> COC(=O)c1ccc2c(OC)c[nH]c2c1 + ClCl (chlorine) | reverse of the chlorination of the aromatic ring | 106.3 |
| CC(N)=O (acetamide) + CNc1cccc(SC)c1 -> CSc1cccc(NCC(N)=O)c1 + C (methane) | reverse of the exchange of groups with methane | -30.0 |
| CSc1cc(NCC(N)=O)ccc1[N+](=O)[O-] + O (water) -> CSc1cccc(NCC(N)=O)c1 + O[N+](=O)[O-] (nitric acid) | reverse of the nitration of the aromatic ring with nitric acid | 104.5 |
| C=CC (propene) + CNS(=O)(=O)CC1CC1 -> C=CCNS(=O)(=O)CC1CC1 + C (methane) | reverse of the exchange of groups with methane | -15.6 |
| C=C (ethylene) + CCNS(=O)(=O)CC1CC1 -> C=CCNS(=O)(=O)CC1CC1 + C (methane) | reverse of the exchange of groups with methane | -17.6 |
| CCOC(=O)c1ccc([N+](=O)[O-])c(SC)c1 + O (water) -> CCOC(=O)c1cccc(SC)c1 + O[N+](=O)[O-] (nitric acid) | reverse of the nitration of the aromatic ring with nitric acid | 99.9 |
| CCOC(=O)c1cccc(SCCl)c1 + Cl (hydrogen chloride) -> CCOC(=O)c1cccc(SC)c1 + ClCl (chlorine) | reverse of the chlorination of a saturated carbon | 108.6 |
| ClC1CCON1 + Cl (hydrogen chloride) -> C1CNOC1 + ClCl (chlorine) | reverse of the chlorination of a saturated carbon | 136.7 |
| ClC1CCNO1 + Cl (hydrogen chloride) -> C1CNOC1 + ClCl (chlorine) | reverse of the chlorination of a saturated carbon | 151.8 |
| CS(=O)(=O)C(CC=O)C(Cl)c1ccc([N+](=O)[O-])cc1 + Cl (hydrogen chloride) -> CS(=O)(=O)C(CC=O)Cc1ccc([N+](=O)[O-])cc1 + ClCl (chlorine) | reverse of the chlorination of a saturated carbon | 106.9 |
| COC(O)CC(Cc1ccc([N+](=O)[O-])cc1)S(C)(=O)=O -> CS(=O)(=O)C(CC=O)Cc1ccc([N+](=O)[O-])cc1 + CO (methanol) | reverse of the addition of methanol to the carbonyl group | 47.6 |